Computed conformers (isolated molecules, atoms numbered as in the SMILES, hydrogens last, machine-learned potential, ±0.1 kcal/mol):

**CCc1ccc(CO)s1**

conformer: shape | relative energy (kcal/mol)
1: C1-C2-C3-C4 -115°; C5-C6-C7-O8 -119°; C6-C7-O8-H19 50° | 0.00
2: C1-C2-C3-C4 -104°; C5-C6-C7-O8 122°; C6-C7-O8-H19 -50° | 0.05
3: C1-C2-C3-C4 -113°; C5-C6-C7-O8 120°; C6-C7-O8-H19 171° | 1.52
4: C1-C2-C3-C4 -114°; C5-C6-C7-O8 8°; C6-C7-O8-H19 -178° | 2.24

**C=CO[C@H](C=C)/C=C/[N+](=O)[O-]**

1: C1-C2-O3-C4 -8°; C2-O3-C4-C5 -156°; O3-C4-C5-C6 2°; O3-C4-C7-C8 6°; C7-C8-N9-O10 1° | 0.00
2: C1-C2-O3-C4 -7°; C2-O3-C4-C5 -155°; O3-C4-C5-C6 -121°; O3-C4-C7-C8 9°; C7-C8-N9-O10 -179° | 0.13
3: C1-C2-O3-C4 -173°; C2-O3-C4-C5 -69°; O3-C4-C5-C6 125°; O3-C4-C7-C8 5°; C7-C8-N9-O10 1° | 0.28
4: C1-C2-O3-C4 -1°; C2-O3-C4-C5 -165°; O3-C4-C5-C6 -3°; O3-C4-C7-C8 -140°; C7-C8-N9-O10 1° | 0.53
5: C1-C2-O3-C4 7°; C2-O3-C4-C5 -82°; O3-C4-C5-C6 -8°; O3-C4-C7-C8 -131°; C7-C8-N9-O10 -180° | 0.65

**C=CO[C@H](C=C)/C=C\[N+](=O)[O-]**

1: C1-C2-O3-C4 0°; C2-O3-C4-C5 -167°; O3-C4-C5-C6 -4°; O3-C4-C7-C8 -156°; C7-C8-N9-O10 169° | 0.00
2: C1-C2-O3-C4 7°; C2-O3-C4-C5 -84°; O3-C4-C5-C6 -7°; O3-C4-C7-C8 -153°; C7-C8-N9-O10 -13° | 0.29
3: C1-C2-O3-C4 0°; C2-O3-C4-C5 -168°; O3-C4-C5-C6 129°; O3-C4-C7-C8 -158°; C7-C8-N9-O10 -178° | 0.61
4: C1-C2-O3-C4 2°; C2-O3-C4-C5 -78°; O3-C4-C5-C6 136°; O3-C4-C7-C8 -152°; C7-C8-N9-O10 -3° | 1.02
5: C1-C2-O3-C4 -159°; C2-O3-C4-C5 -166°; O3-C4-C5-C6 -3°; O3-C4-C7-C8 -151°; C7-C8-N9-O10 -16° | 1.65

**COC(CCc1ccccc1)(OC)N(C)C**

1: C1-O2-C3-C4 57°; O2-C3-C4-C5 57°; C3-C4-C5-C6 -169°; C4-C5-C6-C7 -86°; O2-C3-O12-C13 -60° | 0.00
2: C1-O2-C3-C4 179°; O2-C3-C4-C5 -180°; C3-C4-C5-C6 -86°; C4-C5-C6-C7 -69°; O2-C3-O12-C13 58° | 1.12
3: C1-O2-C3-C4 135°; O2-C3-C4-C5 -68°; C3-C4-C5-C6 179°; C4-C5-C6-C7 95°; O2-C3-O12-C13 179° | 1.48
4: C1-O2-C3-C4 56°; O2-C3-C4-C5 50°; C3-C4-C5-C6 100°; C4-C5-C6-C7 -136°; O2-C3-O12-C13 -62° | 1.80
5: C1-O2-C3-C4 135°; O2-C3-C4-C5 -66°; C3-C4-C5-C6 -83°; C4-C5-C6-C7 -70°; O2-C3-O12-C13 -175° | 2.15

**Oc1cc(/C=C/[C@H]2CCCOC2)nnc1Sc1nccs1**

1: H22-O1-C2-C3 154°; C3-C4-C5-C6 3°; C5-C6-C7-C8 124°; N14-C15-S16-C17 -126°; C15-S16-C17-N18 -55°; C6 on C7 equatorial; hydrogen bond O1-H···N18 1.75 Å | 0.00
2: H22-O1-C2-C3 154°; C3-C4-C5-C6 -180°; C5-C6-C7-C8 -1°; N14-C15-S16-C17 -126°; C15-S16-C17-N18 -56°; C6 on C7 equatorial; hydrogen bond O1-H···N18 1.76 Å | 0.10
3: H22-O1-C2-C3 154°; C3-C4-C5-C6 -6°; C5-C6-C7-C8 -3°; N14-C15-S16-C17 -125°; C15-S16-C17-N18 -58°; C6 on C7 equatorial; hydrogen bond O1-H···N18 1.77 Å | 0.25
4: H22-O1-C2-C3 -155°; C3-C4-C5-C6 -177°; C5-C6-C7-C8 -121°; N14-C15-S16-C17 125°; C15-S16-C17-N18 58°; C6 on C7 equatorial; hydrogen bond O1-H···N18 1.77 Å | 0.54

**Oc1cc(/C=C\[C@H]2CCCOC2)nnc1Sc1nccs1**

1: H22-O1-C2-C3 153°; C3-C4-C5-C6 163°; C5-C6-C7-C8 92°; N14-C15-S16-C17 -126°; C15-S16-C17-N18 -52°; C6 on C7 equatorial; hydrogen bond O1-H···N18 1.75 Å | 0.00
2: H22-O1-C2-C3 154°; C3-C4-C5-C6 166°; C5-C6-C7-C8 89°; N14-C15-S16-C17 -125°; C15-S16-C17-N18 -55°; C6 on C7 axial; hydrogen bond O1-H···N18 1.76 Å | 0.27
3: H22-O1-C2-C3 154°; C3-C4-C5-C6 -158°; C5-C6-C7-C8 144°; N14-C15-S16-C17 -127°; C15-S16-C17-N18 -54°; C6 on C7 equatorial; hydrogen bond O1-H···N18 1.75 Å | 0.32
4: H22-O1-C2-C3 155°; C3-C4-C5-C6 -34°; C5-C6-C7-C8 107°; N14-C15-S16-C17 -127°; C15-S16-C17-N18 -58°; C6 on C7 equatorial; hydrogen bond O1-H···N18 1.76 Å | 0.97